Computed bond dissociation enthalpy by substituent (isolated molecules, 298.15 K, ±0.6 kcal/mol):

| substituent | molecule | product | bond dissociation enthalpy (kcal/mol) |
| --- | --- | --- | --- |
| cyclopropyl | (4-nitrophenyl)cyclopropane (O=[N+]([O-])c1ccc(C2CC2)cc1) | O=[N+]([O-])c1[c]cc(C2CC2)cc1 + [H] | 115.3 |
| mercapto | O=[N+]([O-])c1ccc(S)cc1 | O=[N+]([O-])c1[c]cc(S)cc1 + [H] | 115.6 |
| methylthio | CSc1ccc([N+](=O)[O-])cc1 | CSc1c[c]c([N+](=O)[O-])cc1 + [H] | 115.4 |
| ethynyl | (4-nitrophenyl)acetylene (C#Cc1ccc([N+](=O)[O-])cc1) | C#Cc1c[c]c([N+](=O)[O-])cc1 + [H] | 115.8 |
| H | nitrobenzene (O=[N+]([O-])c1ccccc1) | O=[N+]([O-])c1[c]cccc1 + [H] | 115.6 |
| methyl | Cc1ccc([N+](=O)[O-])cc1 | Cc1c[c]c([N+](=O)[O-])cc1 + [H] | 115.4 |
| phenyl | (4-nitrophenyl)benzene (O=[N+]([O-])c1ccc(-c2ccccc2)cc1) | O=[N+]([O-])c1[c]cc(-c2ccccc2)cc1 + [H] | 115.5 |
| bromo | O=[N+]([O-])c1ccc(Br)cc1 | O=[N+]([O-])c1[c]cc(Br)cc1 + [H] | 115.7 |

| substituent | molecule | product | bond dissociation enthalpy (kcal/mol) |
| --- | --- | --- | --- |
| isopropyl | CC(C)CNc1cccc(C(N)=O)c1 | [CH2]C(C)C + [NH]c1cccc(C(N)=O)c1 | 74.8 |
| aminomethyl | NCCNc1cccc(C(N)=O)c1 | [CH2]CN + [NH]c1cccc(C(N)=O)c1 | 76.5 |
| vinyl | C=CCNc1cccc(C(N)=O)c1 | [CH2]C=C + [NH]c1cccc(C(N)=O)c1 | 59.1 |
| hydroxy | NC(=O)c1cccc(NCO)c1 | [NH]c1cccc(C(N)=O)c1 + [CH2]O | 75.7 |
| methoxycarbonyl | COC(=O)CNc1cccc(C(N)=O)c1 | [CH2]C(=O)OC + [NH]c1cccc(C(N)=O)c1 | 70.5 |
| bromo | NC(=O)c1cccc(NCBr)c1 | [NH]c1cccc(C(N)=O)c1 + [CH2]Br | 77.1 |
| mercapto | NC(=O)c1cccc(NCS)c1 | [NH]c1cccc(C(N)=O)c1 + [CH2]S | 68.9 |
| acetamido | CC(=O)NCNc1cccc(C(N)=O)c1 | [CH2]NC(C)=O + [NH]c1cccc(C(N)=O)c1 | 72.3 |